# Bond dissociation enthalpy by substituent (calculated, isolated molecules, 298.15 K, ±0.6 kcal/mol)

| substituent | molecule | product | bond dissociation enthalpy (kcal/mol) |
| --- | --- | --- | --- |
| amino | NCC(=O)Nc1cccc(Br)c1 | N[CH]C(=O)Nc1cccc(Br)c1 + [H] | 85.0 |
| ethynyl | C#CCC(=O)Nc1cccc(Br)c1 | C#C[CH]C(=O)Nc1cccc(Br)c1 + [H] | 86.4 |
| formyl | O=CCC(=O)Nc1cccc(Br)c1 | O=C[CH]C(=O)Nc1cccc(Br)c1 + [H] | 89.6 |
| cyclopropyl | O=C(CC1CC1)Nc1cccc(Br)c1 | O=C([CH]C1CC1)Nc1cccc(Br)c1 + [H] | 91.1 |
| carboxy | O=C(O)CC(=O)Nc1cccc(Br)c1 | O=C(O)[CH]C(=O)Nc1cccc(Br)c1 + [H] | 92.4 |
| carbamoyl | NC(=O)CC(=O)Nc1cccc(Br)c1 | NC(=O)[CH]C(=O)Nc1cccc(Br)c1 + [H] | 92.5 |
| bromo | O=C(CBr)Nc1cccc(Br)c1 | O=C([CH]Br)Nc1cccc(Br)c1 + [H] | 93.9 |
| tert-butyl | CC(C)(C)CC(=O)Nc1cccc(Br)c1 | CC(C)(C)[CH]C(=O)Nc1cccc(Br)c1 + [H] | 94.5 |
| benzyl | O=C(CCc1ccccc1)Nc1cccc(Br)c1 | O=C([CH]Cc1ccccc1)Nc1cccc(Br)c1 + [H] | 95.2 |
| fluoro | O=C(CF)Nc1cccc(Br)c1 | O=C([CH]F)Nc1cccc(Br)c1 + [H] | 95.2 |
| hydroxymethyl | O=C(CCO)Nc1cccc(Br)c1 | O=C([CH]CO)Nc1cccc(Br)c1 + [H] | 95.7 |
| methylsulfonyl | CS(=O)(=O)CC(=O)Nc1cccc(Br)c1 | CS(=O)(=O)[CH]C(=O)Nc1cccc(Br)c1 + [H] | 99.5 |

| substituent | molecule | product | bond dissociation enthalpy (kcal/mol) |
| --- | --- | --- | --- |
| ethynyl | C#CCOC(=O)OC[SiH3] | C#CC[O] + O=[C]OC[SiH3] | 101.8 |
| propynyl | CC#CCOC(=O)OC[SiH3] | CC#CC[O] + O=[C]OC[SiH3] | 101.9 |
| carboxymethyl | O=C(O)CCOC(=O)OC[SiH3] | [O]CCC(=O)O + O=[C]OC[SiH3] | 102.3 |
| H | COC(=O)OC[SiH3] | C[O] + O=[C]OC[SiH3] | 102.3 |
| 4-methylphenyl | Cc1ccc(COC(=O)OC[SiH3])cc1 | Cc1ccc(C[O])cc1 + O=[C]OC[SiH3] | 102.4 |
| 2-hydroxyethyl | O=C(OC[SiH3])OCCCO | O=[C]OC[SiH3] + [O]CCCO | 104.4 |

| substituent | molecule | product | bond dissociation enthalpy (kcal/mol) |
| --- | --- | --- | --- |
| methylthio | COc1ccc(CC(O)(C#N)SC)cc1 | COc1ccc([CH]C(O)(C#N)SC)cc1 + [H] | 90.1 |
| H | COc1ccc(CC(O)C#N)cc1 | COc1ccc([CH]C(O)C#N)cc1 + [H] | 90.4 |
| aminomethyl | COc1ccc(CC(O)(C#N)CN)cc1 | COc1ccc([CH]C(O)(C#N)CN)cc1 + [H] | 91.5 |
| difluoromethyl | COc1ccc(CC(O)(C#N)C(F)F)cc1 | COc1ccc([CH]C(O)(C#N)C(F)F)cc1 + [H] | 91.8 |
| propynyl | CC#CC(O)(C#N)Cc1ccc(OC)cc1 | CC#CC(O)(C#N)[CH]c1ccc(OC)cc1 + [H] | 92.3 |
| amino | COc1ccc(CC(N)(O)C#N)cc1 | COc1ccc([CH]C(N)(O)C#N)cc1 + [H] | 92.7 |